Bond dissociation enthalpy by substituent (calculated, gas phase, 298.15 K, ±0.5 kcal/mol):

substituent: molecule; product; bond dissociation enthalpy (kcal/mol)
hydroxymethyl: CSc1ccncc1CO; CSc1c[c]ncc1CO + [H]; 107.2
isopropyl: CSc1ccncc1C(C)C; CSc1c[c]ncc1C(C)C + [H]; 107.3
vinyl: C=Cc1cnccc1SC; C=Cc1cn[c]cc1SC + [H]; 107.3
formyl: CSc1ccncc1C=O; CSc1c[c]ncc1C=O + [H]; 107.4
methoxycarbonyl: COC(=O)c1cnccc1SC; COC(=O)c1cn[c]cc1SC + [H]; 107.5
methylsulfonyl: CSc1ccncc1S(C)(=O)=O; CSc1c[c]ncc1S(C)(=O)=O + [H]; 107.6
carbamoyl: CSc1ccncc1C(N)=O; CSc1c[c]ncc1C(N)=O + [H]; 107.7
ethynyl: C#Cc1cnccc1SC; C#Cc1cn[c]cc1SC + [H]; 107.8
mercapto: CSc1ccncc1S; CSc1c[c]ncc1S + [H]; 108.1
acetoxy: CSc1ccncc1OC(C)=O; CSc1c[c]ncc1OC(C)=O + [H]; 108.1
amino: CSc1ccncc1N; CSc1c[c]ncc1N + [H]; 108.2
chloro: CSc1ccncc1Cl; CSc1c[c]ncc1Cl + [H]; 108.2